**Deprotonation enthalpies of C#CC(=C=O)Cc1ccc(OC)cc1, calculated (isolated molecules, 298.15 K, machine-learned potential, ±0.6 kcal/mol)**

| ion formed | atom | deprotonation enthalpy (kcal/mol) |
| --- | --- | --- |
| [C-]#CC(=C=O)Cc1ccc(OC)cc1 | C | 369.8 |